Conformers of c1ncc2c(n1)[C@H](SCn1cnnc1)CN2, computed (gas phase, atoms numbered as in the SMILES, hydrogens last, from a machine-learned potential, ±0.4 kJ/mol):

conformer: shape | relative energy (kJ/mol)
1: C5-C7-S8-C9 70°; C7-S8-C9-N10 60°; S8-C9-N10-C11 68° | 0.00
2: C5-C7-S8-C9 -35°; C7-S8-C9-N10 -60°; S8-C9-N10-C11 -61° | 1.10
3: C5-C7-S8-C9 68°; C7-S8-C9-N10 62°; S8-C9-N10-C11 -105° | 5.62
4: C5-C7-S8-C9 -62°; C7-S8-C9-N10 -79°; S8-C9-N10-C11 -47° | 11.02
5: C5-C7-S8-C9 -47°; C7-S8-C9-N10 80°; S8-C9-N10-C11 -132° | 13.32